Conformers, calculated (gas phase, atoms numbered as in the SMILES, hydrogens last, from a machine-learned potential, ±0.1 kcal/mol):

O=S(=O)(N[C@@H]1CN[C@@H]2SCCCC[C@@H]21)c1cccc(NO)c1:

conformer: shape | energy above the lowest (kcal/mol)
1: O1-S2-N4-C5 177°; S2-N4-C5-C6 -100°; O1-S2-C15-C16 151°; C18-C19-N20-O21 157°; C19-N20-O21-H42 120° | 0.00
2: O1-S2-N4-C5 39°; S2-N4-C5-C6 -126°; O1-S2-C15-C16 -20°; C18-C19-N20-O21 -30°; C19-N20-O21-H42 124° | 0.14
3: O1-S2-N4-C5 29°; S2-N4-C5-C6 -94°; O1-S2-C15-C16 -10°; C18-C19-N20-O21 -30°; C19-N20-O21-H42 123° | 0.88
4: O1-S2-N4-C5 -163°; S2-N4-C5-C6 -165°; O1-S2-C15-C16 143°; C18-C19-N20-O21 159°; C19-N20-O21-H42 120° | 3.28
5: O1-S2-N4-C5 29°; S2-N4-C5-C6 -84°; O1-S2-C15-C16 168°; C18-C19-N20-O21 158°; C19-N20-O21-H42 121° | 3.59

O=S(=O)(N[C@@H]1CN[C@@H]2SCCCC[C@H]21)c1cccc(NO)c1:

1: O1-S2-N4-C5 176°; S2-N4-C5-C6 -90°; O1-S2-C15-C16 154°; C18-C19-N20-O21 -26°; C19-N20-O21-H42 123° | 0.00
2: O1-S2-N4-C5 177°; S2-N4-C5-C6 -163°; O1-S2-C15-C16 31°; C18-C19-N20-O21 -163°; C19-N20-O21-H42 55° | 0.00
3: O1-S2-N4-C5 176°; S2-N4-C5-C6 -92°; O1-S2-C15-C16 153°; C18-C19-N20-O21 -159°; C19-N20-O21-H42 -122° | 0.32
4: O1-S2-N4-C5 -29°; S2-N4-C5-C6 -168°; O1-S2-C15-C16 5°; C18-C19-N20-O21 -160°; C19-N20-O21-H42 -121° | 0.43
5: O1-S2-N4-C5 30°; S2-N4-C5-C6 -91°; O1-S2-C15-C16 163°; C18-C19-N20-O21 155°; C19-N20-O21-H42 121° | 0.54

O=S(=O)(N[C@@H]1CN[C@H]2SCCCC[C@@H]12)c1cccc(NO)c1:

1: O1-S2-N4-C5 178°; S2-N4-C5-C6 -162°; O1-S2-C15-C16 34°; C18-C19-N20-O21 154°; C19-N20-O21-H42 120° | 0.00
2: O1-S2-N4-C5 -52°; S2-N4-C5-C6 -95°; O1-S2-C15-C16 20°; C18-C19-N20-O21 -27°; C19-N20-O21-H42 123° | 1.08
3: O1-S2-N4-C5 -162°; S2-N4-C5-C6 -169°; O1-S2-C15-C16 -32°; C18-C19-N20-O21 -155°; C19-N20-O21-H42 -122° | 1.87
4: O1-S2-N4-C5 -29°; S2-N4-C5-C6 -168°; O1-S2-C15-C16 16°; C18-C19-N20-O21 -27°; C19-N20-O21-H42 124° | 1.88
5: O1-S2-N4-C5 168°; S2-N4-C5-C6 -82°; O1-S2-C15-C16 46°; C18-C19-N20-O21 -158°; C19-N20-O21-H42 -121° | 2.40

O=S(=O)(N[C@@H]1CN[C@H]2SCCCC[C@H]12)c1cccc(NO)c1:

1: O1-S2-N4-C5 177°; S2-N4-C5-C6 -105°; O1-S2-C15-C16 -28°; C18-C19-N20-O21 -156°; C19-N20-O21-H42 -122° | 0.00
2: O1-S2-N4-C5 176°; S2-N4-C5-C6 -105°; O1-S2-C15-C16 154°; C18-C19-N20-O21 -27°; C19-N20-O21-H42 124° | 0.15
3: O1-S2-N4-C5 164°; S2-N4-C5-C6 -87°; O1-S2-C15-C16 49°; C18-C19-N20-O21 -25°; C19-N20-O21-H42 124° | 1.49
4: O1-S2-N4-C5 32°; S2-N4-C5-C6 -89°; O1-S2-C15-C16 174°; C18-C19-N20-O21 -24°; C19-N20-O21-H42 124° | 1.60
5: O1-S2-N4-C5 55°; S2-N4-C5-C6 -73°; O1-S2-C15-C16 165°; C18-C19-N20-O21 27°; C19-N20-O21-H42 -124° | 1.64

C=CC[C@@H](C=C)OC(=O)CC(F)(F)F:

1: C1-C2-C3-C4 115°; C2-C3-C4-C5 179°; C3-C4-C5-C6 -117°; C3-C4-O7-C8 102°; C4-O7-C8-O9 2° | 0.00
2: C1-C2-C3-C4 114°; C2-C3-C4-C5 -177°; C3-C4-C5-C6 -115°; C3-C4-O7-C8 99°; C4-O7-C8-O9 6° | 0.05
3: C1-C2-C3-C4 115°; C2-C3-C4-C5 176°; C3-C4-C5-C6 119°; C3-C4-O7-C8 101°; C4-O7-C8-O9 3° | 0.10
4: C1-C2-C3-C4 -119°; C2-C3-C4-C5 -62°; C3-C4-C5-C6 118°; C3-C4-O7-C8 79°; C4-O7-C8-O9 2° | 0.42
5: C1-C2-C3-C4 115°; C2-C3-C4-C5 66°; C3-C4-C5-C6 -115°; C3-C4-O7-C8 82°; C4-O7-C8-O9 3° | 0.44

O=C(O)N(Cl)B(O)O:

1: O1-C2-O3-H9 0°; O1-C2-N4-Cl5 -180°; C2-N4-B6-O7 0°; N4-B6-O7-H10 0°; N4-B6-O8-H11 -180°; hydrogen bond O7-H···O1 1.84 Å | 0.00
2: O1-C2-O3-H9 180°; O1-C2-N4-Cl5 180°; C2-N4-B6-O7 1°; N4-B6-O7-H10 0°; N4-B6-O8-H11 180°; hydrogen bond O7-H···O1 1.84 Å | 1.64
3: O1-C2-O3-H9 0°; O1-C2-N4-Cl5 0°; C2-N4-B6-O7 0°; N4-B6-O7-H10 0°; N4-B6-O8-H11 180° | 3.46
4: O1-C2-O3-H9 180°; O1-C2-N4-Cl5 1°; C2-N4-B6-O7 -1°; N4-B6-O7-H10 180°; N4-B6-O8-H11 0°; hydrogen bond O3-H···O7 1.76 Å | 4.18